# Geometry of O[C@H]1C=CCC[C@@H]1CCl, C7H11ClO (calculated, gas phase, Å, at the energy minimum)

Rotational constants (GHz): 2.186, 0.909, 0.680

20
C7H11ClO
Cl -2.0584 2.5051 -1.1958
C 0.9676 0.4521 0.6477
H 0.2563 2.2197 -1.4282
H -1.4548 -0.1609 -1.7209
H -0.1875 2.8094 0.1859
C -0.3704 0.6738 -0.0565
H 1.9616 -1.1989 1.7069
C 0.4325 -1.9882 0.4949
H 0.2924 -0.3383 -1.8237
H -1.1601 0.5564 0.6943
H 0.4981 0.9150 2.4754
O 1.0918 1.2699 1.8086
H 0.6185 -3.0029 0.8254
H -0.5768 -2.5361 -1.2987
H -1.6250 -1.9106 -0.0514
C -0.6476 -1.7715 -0.5236
C -0.5605 -0.3807 -1.1390
H 1.7774 0.7914 -0.0054
C -0.4262 2.0903 -0.5905
C 1.1712 -0.9951 0.9945